**Computed electron affinities of radicals (isolated molecules, 298.15 K, ±0.5 kcal/mol)**

radical: anion | electron affinity (kcal/mol)
N[CH]C(=O)Cc1ccc(F)cc1: N[CH-]C(=O)Cc1ccc(F)cc1 | 32.5
[NH]CC(=O)Cc1ccc(F)cc1: [NH-]CC(=O)Cc1ccc(F)cc1 | 34.6
N[CH]C(=O)CON=O: N[CH-]C(=O)CON=O | 34.8
N[CH]C(=O)COC(F)(F)F: N[CH-]C(=O)COC(F)(F)F | 35.3
[NH]CC(=O)COC(F)(F)F: [NH-]CC(=O)COC(F)(F)F | 37.0
N[CH]C(=O)C[N+](=O)[O-]: N[CH-]C(=O)C[N+](=O)[O-] | 39.4
[NH]CC(=O)CON=O: [NH-]CC(=O)CON=O | 40.4
NCC(=O)[CH]ON=O: NCC(=O)[CH-]ON=O | 49.9
NCC(=O)[CH]OC(F)(F)F: NCC(=O)[CH-]OC(F)(F)F | 52.2
NCC(=O)[CH]c1ccc(F)cc1: NCC(=O)[CH-]c1ccc(F)cc1 | 52.9